**Conformers of CN(C)N1CCN([N+](=O)[O-])CC1 (calculated, isolated molecules, atoms numbered as in the SMILES, hydrogens last, ±0.1 kcal/mol)**

| conformer | shape | relative energy (kcal/mol) |
| --- | --- | --- |
| 1 | C1-N2-N4-C5 -83°; C6-N7-N8-O9 159° | 0.00 |
| 2 | C1-N2-N4-C5 43°; C6-N7-N8-O9 -157° | 0.29 |
| 3 | C1-N2-N4-C5 -179°; C6-N7-N8-O9 25° | 3.84 |
| 4 | C1-N2-N4-C5 180°; C6-N7-N8-O9 156° | 4.37 |
| 5 | C1-N2-N4-C5 180°; C6-N7-N8-O9 23° | 4.40 |